**Computed geometry (gas phase, Å, at the energy minimum)**

COC(=O)COC(=O)COO, C5H8O6:

Rotational constants (GHz): 2.068, 0.673, 0.579

19
COC(=O)COC(=O)COO C5H8O6
C 1.239 2.732 0.240
H -0.727 -2.827 -1.863
O -0.139 1.029 1.116
O 0.579 -1.128 -0.317
C -0.025 1.909 0.097
O -1.459 -2.040 -0.087
C -1.124 0.033 0.938
H -1.381 -0.344 1.923
O 2.565 1.016 -0.435
O 2.328 1.946 0.649
H 2.010 0.261 -0.173
H -2.013 0.427 0.450
C -1.009 -3.159 -0.868
H -1.851 -3.838 -0.911
H 1.104 3.473 1.029
O -0.821 2.009 -0.796
H 1.431 3.222 -0.712
C -0.550 -1.092 0.105
H -0.156 -3.630 -0.388

COC(=O)COC(=O)COP(=O)(O)O, C5H9O8P:

Rotational constants (GHz): 0.963, 0.420, 0.319

23
COC(=O)COC(=O)COP(=O)(O)O C5H9O8P
C 0.271 -0.222 1.823
O 0.785 -0.642 -0.436
C 0.807 -0.495 -2.807
O -2.225 -0.054 -0.842
O 0.771 -0.114 3.046
H 1.961 0.553 0.776
H 2.051 -1.175 1.119
H 1.166 -1.383 -3.321
O -0.585 1.721 -1.725
H 1.056 0.385 -3.396
C -0.206 0.071 4.085
C 1.383 -0.370 0.817
P -1.412 0.556 -2.025
H 0.362 0.147 5.003
H -0.773 0.980 3.902
H -1.705 -0.125 -0.016
H -3.083 1.492 -2.961
H -0.882 -0.778 4.114
O 2.720 -0.073 -1.434
O -0.910 -0.191 1.570
C 1.560 -0.369 -1.501
O -2.519 0.734 -3.134
O -0.592 -0.647 -2.658

COC(=O)COC(=O)Cc1ccc(C)cc1, C12H14O4:

Rotational constants (GHz): 1.681, 0.196, 0.193

30
COC(=O)COC(=O)Cc1ccc(C)cc1 C12H14O4
H 3.538 -1.757 -4.983
O 1.939 -0.585 -4.364
H -2.501 -1.031 1.002
H -0.393 -2.451 0.838
C -2.506 2.666 3.848
C 2.503 -1.562 -5.249
O 2.379 -1.977 -2.650
H -2.756 2.303 4.846
C 0.216 -1.115 -0.664
C 1.346 0.166 -2.235
C 0.159 -1.517 0.785
H -3.431 2.978 3.368
H -3.628 0.751 2.276
C -0.526 -0.443 1.597
C -1.815 1.598 3.048
C -1.915 -0.330 1.583
C 0.212 0.477 2.335
H 0.164 2.189 3.622
C 1.944 -0.943 -3.074
O -0.544 -1.476 -1.523
H 2.018 1.020 -2.241
H 1.937 -2.487 -5.191
H -1.868 3.541 3.965
O 1.220 -0.238 -0.886
H 2.435 -1.129 -6.240
H 1.173 -1.674 1.147
C -2.549 0.678 2.299
C -0.427 1.483 3.053
H 0.385 0.453 -2.656
H 1.291 0.410 2.346

COC(=O)COC(=O)Cc1ccc(OC)cc1, C12H14O5:

Rotational constants (GHz): 0.783, 0.304, 0.253

31
COC(=O)COC(=O)Cc1ccc(OC)cc1 C12H14O5
C 1.337 -2.044 1.141
C -1.996 -0.197 1.197
C 3.092 -0.898 -1.850
C 0.695 0.353 1.626
C -1.593 1.097 1.512
H 2.189 -1.871 1.795
H -4.316 2.851 1.619
H -1.358 -2.210 0.841
O 2.088 0.191 -3.720
H 1.742 0.576 1.780
H 0.441 2.030 -2.744
C -3.815 1.902 1.462
O 1.085 0.350 -1.712
C 2.034 -0.066 -2.547
C 1.791 -2.044 -0.294
H -0.441 0.534 -3.103
H 0.054 2.380 1.967
H -4.175 1.175 2.191
H 3.213 -1.820 -2.412
C 0.307 -0.952 1.315
C -0.239 1.369 1.724
C -1.039 -1.208 1.098
C 0.037 1.115 -2.319
H -0.658 1.333 -1.516
H -3.035 -0.434 1.030
O 1.304 -2.693 -1.182
H -4.029 1.541 0.454
O -2.435 2.158 1.634
H 4.024 -0.340 -1.856
O 2.794 -1.157 -0.486
H 0.904 -3.018 1.354

COC(=O)COC(=O)Cc1ccncc1, C10H11NO4:

Rotational constants (GHz): 0.938, 0.493, 0.394

26
COC(=O)COC(=O)Cc1ccncc1 C10H11NO4
C 1.336 -0.052 2.562
C 0.866 2.101 -0.349
N -1.027 -0.769 -2.958
C 0.959 0.176 -1.987
C 0.297 -0.743 -2.793
O -0.266 -1.670 3.276
C -1.180 -2.124 0.830
O -0.302 1.815 1.739
H 1.055 0.591 3.391
H 2.249 -0.588 2.803
C -1.731 0.160 -2.304
C 0.222 -1.062 2.361
H -2.804 0.131 -2.448
H -1.300 -2.140 -0.248
H -2.087 -1.772 1.316
H 0.858 -1.497 -3.330
C -1.165 1.119 -1.475
O -0.107 -1.205 1.079
H -0.926 -3.109 1.210
H 0.394 3.079 -0.412
C 0.217 1.132 -1.306
H 1.930 2.186 -0.553
O 1.622 0.704 1.391
C 0.647 1.569 1.045
H 2.034 0.133 -1.883
H -1.791 1.832 -0.956